Reaction enthalpies from bond strengths (computed, gas phase, 298.15 K, bond dissociation enthalpies in kcal/mol, from a machine-learned potential, ±0.6 kcal/mol):

NCC(=O)Cc1ccc(F)cc1 + ammonia (N) -> hydrazine (NN) + CC(=O)Cc1ccc(F)cc1
Broken: N-C in NCC(=O)Cc1ccc(F)cc1 80.8, N-H in ammonia (N) 107.2
Formed: N-N in hydrazine (NN) 65.4, C-H in CC(=O)Cc1ccc(F)cc1 96.4
ΔH = 188.0 - 161.8 = 26.2 kcal/mol

NCCC(=O)CC=O + hydrogen chloride (Cl) -> NCCl + CC(=O)CC=O
Broken: C-C in NCCC(=O)CC=O 78.1, Cl-H in hydrogen chloride (Cl) 103.0
Formed: C-Cl in NCCl 81.9, C-H in CC(=O)CC=O 95.9
ΔH = 181.1 - 177.8 = 3.3 kcal/mol

NCCC(=O)CCN + ammonia (N) -> NCCN + NCCC=O
Broken: C-C in NCCC(=O)CCN 86.1, N-H in ammonia (N) 107.2
Formed: C-N in NCCN 86.7, C-H in NCCC=O 89.6
ΔH = 193.3 - 176.3 = 17.0 kcal/mol

O=C(CBr)Cc1ccc([N+](=O)[O-])cc1 + hydrogen sulfide (S) -> O=[N+]([O-])c1ccc(S)cc1 + CC(=O)CBr
Broken: C-C in O=C(CBr)Cc1ccc([N+](=O)[O-])cc1 97.3, S-H in hydrogen sulfide (S) 90.9
Formed: C-S in O=[N+]([O-])c1ccc(S)cc1 88.4, C-H in CC(=O)CBr 95.9
ΔH = 188.2 - 184.3 = 3.9 kcal/mol

O=C(CC(F)(F)F)CP(=O)(O)O + hydrogen chloride (Cl) -> O=C(CC(F)(F)F)C(Cl)P(=O)(O)O + hydrogen ([H][H])
Broken: C-H in O=C(CC(F)(F)F)CP(=O)(O)O 95.5, Cl-H in hydrogen chloride (Cl) 103.0
Formed: C-Cl in O=C(CC(F)(F)F)C(Cl)P(=O)(O)O 70.9, H-H in hydrogen ([H][H]) 104.1
ΔH = 198.5 - 175.0 = 23.5 kcal/mol